Conformers, calculated (gas phase, atoms numbered as in the SMILES, hydrogens last, from a machine-learned potential, ±0.004 eV):

**COC(=O)N1C[C@@H](N)CN[C@H]1O[C@H](C)c1cc(P(C)C)c[nH]1**

| conformer | shape | ΔE (eV) |
| --- | --- | --- |
| 1 | C1-O2-C3-O4 2°; O2-C3-N5-C6 -10°; C6-C7-N8-H29 66°; N10-C11-O12-C13 -164°; C11-O12-C13-C14 -169°; hydrogen bond N8-H···O12 2.21 Å; hydrogen bond N22-H···O4 1.92 Å | 0.000 |
| 2 | C1-O2-C3-O4 0°; O2-C3-N5-C6 -173°; C6-C7-N8-H29 179°; N10-C11-O12-C13 -92°; C11-O12-C13-C14 61° | 0.117 |
| 3 | C1-O2-C3-O4 -1°; O2-C3-N5-C6 16°; C6-C7-N8-H29 57°; N10-C11-O12-C13 -84°; C11-O12-C13-C14 -157° | 0.166 |
| 4 | C1-O2-C3-O4 2°; O2-C3-N5-C6 -8°; C6-C7-N8-H29 -57°; N10-C11-O12-C13 -165°; C11-O12-C13-C14 -171°; hydrogen bond N22-H···O4 1.95 Å | 0.166 |
| 5 | C1-O2-C3-O4 -1°; O2-C3-N5-C6 -169°; C6-C7-N8-H29 179°; N10-C11-O12-C13 -68°; C11-O12-C13-C14 -85° | 0.170 |

**COC(=O)N1C[C@@H](O)[C@@]2(OC)CC[C@@H](C(F)(F)F)C[C@@H]12**

| conformer | shape | ΔE (eV) |
| --- | --- | --- |
| 1 | C1-O2-C3-O4 0°; O2-C3-N5-C6 175°; C6-C7-O8-H27 -65°; C7-C9-O10-C11 -158°; C13-C14-C15-F16 -178°; C7 on C9 axial; O10 on C9 equatorial; C15 on C14 equatorial; N5 on C20 equatorial | 0.000 |
| 2 | C1-O2-C3-O4 0°; O2-C3-N5-C6 173°; C6-C7-O8-H27 -61°; C7-C9-O10-C11 78°; C13-C14-C15-F16 -179°; C7 on C9 axial; O10 on C9 equatorial; C15 on C14 equatorial; N5 on C20 equatorial | 0.010 |
| 3 | C1-O2-C3-O4 1°; O2-C3-N5-C6 -7°; C6-C7-O8-H27 -63°; C7-C9-O10-C11 78°; C13-C14-C15-F16 -178°; C7 on C9 axial; O10 on C9 equatorial; C15 on C14 equatorial; N5 on C20 equatorial | 0.015 |
| 4 | C1-O2-C3-O4 -1°; O2-C3-N5-C6 172°; C6-C7-O8-H27 -67°; C7-C9-O10-C11 67°; C13-C14-C15-F16 -174° | 0.074 |

**COC(=O)N1C[C@@H](O)[C@@]2(OC)CC[C@@H](C(F)(F)F)C[C@H]12**

| conformer | shape | ΔE (eV) |
| --- | --- | --- |
| 1 | C1-O2-C3-O4 1°; O2-C3-N5-C6 -163°; C6-C7-O8-H27 -58°; C7-C9-O10-C11 78°; C13-C14-C15-F16 -60°; C7 on C9 equatorial; O10 on C9 axial; C15 on C14 axial; N5 on C20 equatorial | 0.000 |
| 2 | C1-O2-C3-O4 -1°; O2-C3-N5-C6 18°; C6-C7-O8-H27 -62°; C7-C9-O10-C11 78°; C13-C14-C15-F16 -178°; C7 on C9 equatorial; O10 on C9 axial; C15 on C14 axial; N5 on C20 equatorial | 0.012 |
| 3 | C1-O2-C3-O4 2°; O2-C3-N5-C6 -166°; C6-C7-O8-H27 -55°; C7-C9-O10-C11 80°; C13-C14-C15-F16 59° | 0.087 |
| 4 | C1-O2-C3-O4 -1°; O2-C3-N5-C6 17°; C6-C7-O8-H27 -58°; C7-C9-O10-C11 80°; C13-C14-C15-F16 -61° | 0.101 |
| 5 | C1-O2-C3-O4 3°; O2-C3-N5-C6 -168°; C6-C7-O8-H27 33°; C7-C9-O10-C11 58°; C13-C14-C15-F16 179° | 0.122 |

**COC(=O)N1C[C@@H](O)[C@@]2(OC)CC[C@H](C(F)(F)F)C[C@H]12**

| conformer | shape | ΔE (eV) |
| --- | --- | --- |
| 1 | C1-O2-C3-O4 2°; O2-C3-N5-C6 -163°; C6-C7-O8-H27 -58°; C7-C9-O10-C11 79°; C13-C14-C15-F16 57°; C7 on C9 equatorial; O10 on C9 axial; C15 on C14 equatorial; N5 on C20 equatorial | 0.000 |
| 2 | C1-O2-C3-O4 -1°; O2-C3-N5-C6 20°; C6-C7-O8-H27 -61°; C7-C9-O10-C11 79°; C13-C14-C15-F16 177°; C7 on C9 equatorial; O10 on C9 axial; C15 on C14 equatorial; N5 on C20 equatorial | 0.001 |
| 3 | C1-O2-C3-O4 -1°; O2-C3-N5-C6 18°; C6-C7-O8-H27 43°; C7-C9-O10-C11 79°; C13-C14-C15-F16 177°; C7 on C9 equatorial; O10 on C9 axial; C15 on C14 equatorial; N5 on C20 equatorial | 0.037 |

**COC(=O)N1C[C@@H](S(C)(=O)=O)c2ccc(S)c(P(C)C)c2[C@@H]1Br**

| conformer | shape | ΔE (eV) |
| --- | --- | --- |
| 1 | C1-O2-C3-O4 -3°; O2-C3-N5-C6 179°; C6-C7-S8-C9 -51°; C14-C15-S16-H35 -2°; C15-C17-P18-C19 -60° | 0.000 |
| 2 | C1-O2-C3-O4 2°; O2-C3-N5-C6 -12°; C6-C7-S8-C9 81°; C14-C15-S16-H35 160°; C15-C17-P18-C19 169° | 0.025 |
| 3 | C1-O2-C3-O4 2°; O2-C3-N5-C6 169°; C6-C7-S8-C9 73°; C14-C15-S16-H35 178°; C15-C17-P18-C19 118° | 0.110 |
| 4 | C1-O2-C3-O4 -2°; O2-C3-N5-C6 -179°; C6-C7-S8-C9 -51°; C14-C15-S16-H35 175°; C15-C17-P18-C19 116° | 0.130 |
| 5 | C1-O2-C3-O4 5°; O2-C3-N5-C6 -3°; C6-C7-S8-C9 -175°; C14-C15-S16-H35 160°; C15-C17-P18-C19 170° | 0.130 |

**COC(=O)N1C[C@@H](SC)C[C@@H]2CCCSC[C@@]21NN**

| conformer | shape | ΔE (eV) |
| --- | --- | --- |
| 1 | C1-O2-C3-O4 1°; O2-C3-N5-C6 19°; C6-C7-S8-C9 -70°; C16-C17-N18-N19 -74°; C17-N18-N19-H41 88° | 0.000 |
| 2 | C1-O2-C3-O4 0°; O2-C3-N5-C6 29°; C6-C7-S8-C9 -70°; C16-C17-N18-N19 -66°; C17-N18-N19-H41 -94° | 0.084 |
| 3 | C1-O2-C3-O4 1°; O2-C3-N5-C6 36°; C6-C7-S8-C9 -169°; C16-C17-N18-N19 70°; C17-N18-N19-H41 -83° | 0.095 |
| 4 | C1-O2-C3-O4 1°; O2-C3-N5-C6 -153°; C6-C7-S8-C9 -62°; C16-C17-N18-N19 -62°; C17-N18-N19-H41 82° | 0.100 |
| 5 | C1-O2-C3-O4 1°; O2-C3-N5-C6 -28°; C6-C7-S8-C9 -174°; C16-C17-N18-N19 -67°; C17-N18-N19-H41 -25° | 0.162 |